Geometry and vibrations (calculated, isolated molecules, Å, at the energy minimum):

Oc1cnnc(OC(F)(F)F)c1CCC[C@H]1N[C@@H]2CCCC[C@@H]21, C15H20F3N3O2

Frequencies (harmonic, cm-1): 19, 31, 33, 44, 55, 67, 68, 106, 141, 164, 166, 215, 247, 251, 275, 296, 308, 328, 346, 369, 400, 422, 446, 451, 486, 504, 539, 545, 564, 582, 622, 629, 643, 657, 695, 724, 770, 777, 782, 791, 801, 830, 848, 858, 867, 894, 906, 925, 938, 942, 963, 975, 1002, 1010, 1038, 1051, 1061, 1082, 1091, 1102, 1109, 1140, 1145, 1159, 1162, 1186, 1204, 1216, 1228, 1246, 1246, 1258, 1261, 1269, 1285, 1289, 1310, 1312, 1325, 1328, 1358, 1361, 1363, 1376, 1381, 1383, 1389, 1392, 1397, 1401, 1412, 1423, 1464, 1478, 1488, 1490, 1498, 1502, 1505, 1515, 1519, 1618, 1646, 3013, 3015, 3022, 3023, 3028, 3032, 3034, 3044, 3056, 3061, 3066, 3069, 3076, 3087, 3088, 3091, 3106, 3108, 3198, 3482
Zero-point energy: 220.8 kcal/mol
Entropy at 298.15 K (vibrations below 60 cm^-1 counted as 60): 615.1 J/(mol K)
Rotational constants (GHz): 0.562, 0.121, 0.105

43
C15H20F3N3O2
O -1.5993 -1.1404 1.9354
C -2.1959 0.0490 2.0214
C -2.9128 0.3232 3.2054
N -3.5557 1.4460 3.4386
N -3.5457 2.4100 2.5032
C -2.9018 2.1769 1.3898
O -2.9076 3.1535 0.4116
C -3.5494 4.3351 0.6212
F -3.0479 5.0168 1.6380
F -4.8510 4.1909 0.7995
F -3.3616 5.0477 -0.4837
C -2.1895 1.0202 1.0359
C -1.5338 0.8859 -0.3079
C -0.2141 1.6594 -0.4197
C 0.9503 1.1115 0.3995
C 1.4682 -0.2729 0.0299
N 0.6206 -1.4259 0.4652
C 0.7472 -2.0671 -0.8789
C 1.6033 -3.3208 -0.8824
C 3.0919 -3.0017 -0.8252
C 3.4743 -2.2090 -2.0695
C 2.7577 -0.8525 -2.1658
C 1.4142 -0.7745 -1.4323
H -0.8645 -1.1644 1.2576
H -2.9473 -0.4236 3.9863
H -1.3820 -0.1703 -0.5308
H -2.2218 1.2753 -1.0583
H 0.0733 1.7076 -1.4716
H -0.3959 2.6901 -0.1127
H 0.6872 1.0961 1.4622
H 1.7824 1.8135 0.3062
H 2.4826 -0.3741 0.4248
H 1.0697 -1.9776 1.1895
H -0.2359 -2.2819 -1.2993
H 1.4066 -3.8831 -1.7988
H 1.2915 -3.9587 -0.0513
H 3.6673 -3.9262 -0.7803
H 3.3342 -2.4401 0.0822
H 3.2122 -2.8192 -2.9374
H 4.5521 -2.0550 -2.1150
H 2.6248 -0.5961 -3.2167
H 3.4000 -0.0744 -1.7462
H 0.7020 -0.1997 -2.0195

CN[C@H]1CC[C@@H]2CNN[C@H]21, C7H15N3

Frequencies (harmonic, cm-1): 96, 115, 125, 207, 232, 243, 314, 365, 400, 436, 564, 618, 669, 741, 789, 835, 841, 854, 896, 914, 949, 968, 990, 1014, 1053, 1056, 1085, 1132, 1145, 1152, 1160, 1176, 1197, 1215, 1241, 1258, 1278, 1297, 1306, 1318, 1331, 1370, 1383, 1408, 1426, 1439, 1462, 1480, 1482, 1487, 1503, 1510, 1512, 1525, 2954, 2964, 2969, 3034, 3042, 3054, 3064, 3072, 3103, 3114, 3119, 3121, 3500, 3509, 3528
Zero-point energy: 144.0 kcal/mol
Entropy at 298.15 K (vibrations below 60 cm^-1 counted as 60): 392.7 J/(mol K)
Rotational constants (GHz): 2.213, 1.075, 0.826

25
C7H15N3
C -2.9723 0.5731 -0.6207
N -1.5471 0.7383 -0.4005
C -0.9740 -0.3233 0.4094
C -0.6476 -1.5836 -0.4486
C 0.8848 -1.5486 -0.7593
C 1.2555 -0.1269 -0.3786
C 2.5711 0.4343 0.1144
N 2.1367 1.6602 0.8322
N 0.7567 1.4215 1.3045
C 0.4223 0.0696 0.8683
H -3.3564 1.4236 -1.1800
H -3.5492 0.4745 0.3089
H -3.1512 -0.3223 -1.2158
H -1.3612 1.6182 0.0664
H -1.6304 -0.5849 1.2511
H -0.9196 -2.5003 0.0734
H -1.2324 -1.5447 -1.3663
H 1.0953 -1.7948 -1.7978
H 1.4187 -2.2641 -0.1310
H 0.8591 0.5540 -1.1363
H 3.2839 0.7172 -0.6577
H 3.0609 -0.2475 0.8134
H 2.0315 2.3858 0.1340
H 0.8208 1.4518 2.3125
H 0.7439 -0.6811 1.6039

CN[C@H]1CC[C@@H]2CNN[C@@H]21, C7H15N3

Frequencies (harmonic, cm-1): 33, 111, 154, 204, 226, 260, 340, 369, 431, 461, 535, 568, 655, 707, 799, 831, 868, 882, 903, 921, 955, 970, 1009, 1014, 1031, 1069, 1075, 1093, 1122, 1136, 1164, 1185, 1187, 1206, 1240, 1261, 1290, 1306, 1308, 1317, 1330, 1345, 1363, 1373, 1402, 1437, 1463, 1485, 1496, 1502, 1506, 1510, 1523, 1528, 2888, 2968, 3031, 3038, 3041, 3054, 3071, 3085, 3092, 3102, 3110, 3132, 3483, 3510, 3516
Zero-point energy: 143.8 kcal/mol
Entropy at 298.15 K (vibrations below 60 cm^-1 counted as 60): 394.5 J/(mol K)
Rotational constants (GHz): 2.073, 1.143, 0.793

25
C7H15N3
C 1.1525 1.5501 2.3075
N 1.7604 0.8629 1.1760
C 0.8193 0.6312 0.0967
C 1.4903 0.0747 -1.1573
C 0.3298 -0.5456 -1.9317
C -0.4996 -1.2415 -0.8449
C -2.0265 -1.1881 -0.9866
N -2.5535 -0.7206 0.3045
N -1.5387 0.1156 0.8758
C -0.2361 -0.4256 0.4491
H 1.9086 1.7409 3.0656
H 0.3825 0.9149 2.7424
H 0.6796 2.5025 2.0333
H 2.5319 1.4158 0.8242
H 0.2852 1.5596 -0.1787
H 2.2016 -0.6960 -0.8520
H 2.0336 0.8358 -1.7185
H -0.2645 0.2442 -2.3988
H 0.6543 -1.2201 -2.7223
H -0.1573 -2.2683 -0.7156
H -2.4809 -2.1420 -1.2494
H -2.3063 -0.4587 -1.7497
H -2.6504 -1.5073 0.9346
H -1.6696 1.0268 0.4504
H 0.1540 -1.0610 1.2454

NCc1cccc(-c2ccco2)c1, C11H11NO

Frequencies (harmonic, cm-1): 26, 35, 100, 128, 138, 242, 270, 311, 340, 357, 450, 466, 528, 604, 618, 681, 695, 712, 746, 806, 816, 831, 879, 886, 900, 911, 922, 924, 957, 992, 1015, 1033, 1074, 1097, 1102, 1116, 1156, 1187, 1192, 1223, 1256, 1317, 1325, 1350, 1372, 1390, 1418, 1460, 1498, 1524, 1544, 1622, 1636, 1661, 1667, 3054, 3102, 3169, 3186, 3187, 3203, 3260, 3270, 3293, 3489, 3572
Zero-point energy: 123.4 kcal/mol
Entropy at 298.15 K (vibrations below 60 cm^-1 counted as 60): 437.8 J/(mol K)
Rotational constants (GHz): 1.694, 0.466, 0.377

24
C11H11NO
N 0.9418 -3.3382 1.6220
C 0.7747 -2.0266 2.2531
C 0.9483 -0.8549 1.3199
C 2.1994 -0.2713 1.1324
C 2.3624 0.7633 0.2157
C 1.2807 1.2247 -0.5192
C 0.0166 0.6539 -0.3411
C -1.1233 1.1358 -1.1083
C -1.2772 2.1157 -2.0434
C -2.6534 2.0988 -2.4280
C -3.2324 1.1134 -1.7010
O -2.3189 0.5153 -0.8930
C -0.1348 -0.3816 0.5830
H 1.8612 -3.3939 1.2012
H 0.2821 -3.4297 0.8590
H -0.2199 -1.9964 2.6978
H 1.4932 -1.9558 3.0696
H 3.0469 -0.6249 1.7061
H 3.3358 1.2120 0.0759
H 1.4151 2.0290 -1.2288
H -0.5091 2.7708 -2.4133
H -3.1428 2.7327 -3.1453
H -4.2334 0.7289 -1.6412
H -1.1129 -0.8212 0.7267